# Computed conformers of CC(=O)O[C@H]1COC(=O)[C@@H]1S(C)(=O)=O (gas phase, atoms numbered as in the SMILES, hydrogens last, from a machine-learned potential, ±0.004 eV)

| conformer | shape | energy above the lowest (eV) |
| --- | --- | --- |
| 1 | C1-C2-O4-C5 178°; C2-O4-C5-C6 78°; C8-C10-S11-C12 64° | 0.000 |
| 2 | C1-C2-O4-C5 -178°; C2-O4-C5-C6 173°; C8-C10-S11-C12 68° | 0.052 |
| 3 | C1-C2-O4-C5 179°; C2-O4-C5-C6 -62°; C8-C10-S11-C12 61° | 0.084 |
| 4 | C1-C2-O4-C5 -179°; C2-O4-C5-C6 171°; C8-C10-S11-C12 167° | 0.106 |